## Conformers, computed (isolated molecules, atoms numbered as in the SMILES, hydrogens last, ±0.1 kcal/mol)

### OCC[C@H](O)[C@@H](O)Cc1ccc(C(F)(F)F)cc1

conformer: shape, energy above the lowest (kcal/mol)
- 1: H19-O1-C2-C3 -48°; O1-C2-C3-C4 69°; C2-C3-C4-O5 -60°; C3-C4-O5-H25 -76°; C3-C4-C6-O7 68°; hydrogen bond O1-H···O5 2.01 Å; hydrogen bond O5-H···O7 2.20 Å, 0.00
- 2: H19-O1-C2-C3 176°; O1-C2-C3-C4 -56°; C2-C3-C4-O5 71°; C3-C4-O5-H25 -44°; C3-C4-C6-O7 178°; hydrogen bond O5-H···O1 1.96 Å; hydrogen bond O7-H···O5 2.13 Å, 0.35
- 3: H19-O1-C2-C3 76°; O1-C2-C3-C4 61°; C2-C3-C4-O5 -66°; C3-C4-O5-H25 46°; C3-C4-C6-O7 171°; hydrogen bond O5-H···O1 1.95 Å; hydrogen bond O7-H···O5 2.06 Å, 0.63
- 4: H19-O1-C2-C3 -49°; O1-C2-C3-C4 70°; C2-C3-C4-O5 -60°; C3-C4-O5-H25 -76°; C3-C4-C6-O7 66°; hydrogen bond O1-H···O5 2.02 Å; hydrogen bond O5-H···O7 2.23 Å, 0.66
- 5: H19-O1-C2-C3 75°; O1-C2-C3-C4 61°; C2-C3-C4-O5 -69°; C3-C4-O5-H25 47°; C3-C4-C6-O7 -63°; hydrogen bond O5-H···O1 2.00 Å, 0.90

### CCc1c[nH]c(/C=C/Br)c1S(N)(=O)=O

- 1: C1-C2-C3-C4 1°; N5-C6-C7-C8 -16°; C6-C10-S11-N12 -112°; C10-S11-N12-H24 -139°, 0.00
- 2: C1-C2-C3-C4 108°; N5-C6-C7-C8 -20°; C6-C10-S11-N12 -86°; C10-S11-N12-H24 68°, 0.32
- 3: C1-C2-C3-C4 -91°; N5-C6-C7-C8 -19°; C6-C10-S11-N12 -97°; C10-S11-N12-H24 -65°, 0.36
- 4: C1-C2-C3-C4 -105°; N5-C6-C7-C8 155°; C6-C10-S11-N12 -54°; C10-S11-N12-H24 -64°, 0.96

### CCc1c[nH]c(/C=C\Br)c1S(N)(=O)=O

- 1: C1-C2-C3-C4 0°; N5-C6-C7-C8 -2°; C6-C10-S11-N12 -115°; C10-S11-N12-H24 96°, 0.00
- 2: C1-C2-C3-C4 90°; N5-C6-C7-C8 2°; C6-C10-S11-N12 113°; C10-S11-N12-H24 -93°, 0.26